Bond lengths and angles, computed (gas phase, atoms numbered as in the SMILES, hydrogens last)

CC(=O)CC(O)(O)CN(C)C:

bond: length (Å)
C1-C2: 1.499
C2=O3: 1.216
C2-C4: 1.517
C4-C5: 1.528
C5-O6: 1.403
C5-O7: 1.405
C5-C8: 1.529
C8-N9: 1.458
N9-C10: 1.460
N9-C11: 1.454
C1-H12: 1.091
C1-H13: 1.090
C1-H14: 1.085
C4-H15: 1.091
C4-H16: 1.088
O6-H17: 0.968
O7-H18: 0.970
C8-H19: 1.090
C8-H20: 1.097
C10-H21: 1.089
C10-H22: 1.100
C10-H23: 1.084
C11-H24: 1.088
C11-H25: 1.089
C11-H26: 1.100

angle: value (degrees)
C1-C2-O3: 122.0
C1-C2-C4: 117.2
O3-C2-C4: 120.8
C2-C4-C5: 110.4
C4-C5-O6: 110.8
C4-C5-O7: 106.0
C4-C5-C8: 111.7
O6-C5-O7: 111.9
O6-C5-C8: 107.8
O7-C5-C8: 108.7
C5-C8-N9: 110.7
C8-N9-C10: 112.1
C8-N9-C11: 111.2
C10-N9-C11: 109.8

CC(=O)CC(O)(O)COC(F)(F)F:

bond: length (Å)
C1-C2: 1.498
C2=O3: 1.217
C2-C4: 1.515
C4-C5: 1.524
C5-O6: 1.387
C5-O7: 1.419
C5-C8: 1.518
C8-O9: 1.432
O9-C10: 1.336
C10-F11: 1.320
C10-F12: 1.340
C10-F13: 1.337
C1-H14: 1.091
C1-H15: 1.090
C1-H16: 1.085
C4-H17: 1.091
C4-H18: 1.089
O6-H19: 0.971
O7-H20: 0.961
C8-H21: 1.090
C8-H22: 1.088

angle: value (degrees)
C1-C2-O3: 121.9
C1-C2-C4: 117.3
O3-C2-C4: 120.9
C2-C4-C5: 111.7
C4-C5-O6: 113.2
C4-C5-O7: 105.9
C4-C5-C8: 111.9
O6-C5-O7: 111.1
O6-C5-C8: 107.4
O7-C5-C8: 107.3
C5-C8-O9: 108.1
C8-O9-C10: 115.0
O9-C10-F11: 108.4
O9-C10-F12: 112.5

CC(=O)CC(O)(O)Cc1ccc(C#N)cc1:

bond: length (Å)
C1-C2: 1.497
C2=O3: 1.216
C2-C4: 1.517
C4-C5: 1.528
C5-O6: 1.395
C5-O7: 1.415
C5-C8: 1.531
C8-C9: 1.502
C9:C10: 1.396
C10:C11: 1.386
C11:C12: 1.397
C12-C13: 1.434
C13#N14: 1.158
C12:C15: 1.394
C15:C16: 1.388
C16:C9: 1.395
C1-H17: 1.090
C1-H18: 1.085
C1-H19: 1.091
C4-H20: 1.090
C4-H21: 1.088
O6-H22: 0.970
O7-H23: 0.962
C8-H24: 1.090
C8-H25: 1.090
C10-H26: 1.080
C11-H27: 1.080
C15-H28: 1.080
C16-H29: 1.082

angle: value (degrees)
C1-C2-O3: 122.1
C1-C2-C4: 117.5
O3-C2-C4: 120.4
C2-C4-C5: 110.2
C4-C5-O6: 111.9
C4-C5-O7: 104.5
C4-C5-C8: 111.2
O6-C5-O7: 111.1
O6-C5-C8: 107.1
O7-C5-C8: 111.0
C5-C8-C9: 112.2
C8-C9-C10: 120.8
C8-C9-C16: 120.3
C10-C9-C16: 118.9

CC(=O)CC(O)(O)Cc1ccc(N)cc1:

bond: length (Å)
C1-C2: 1.498
C2=O3: 1.216
C2-C4: 1.516
C4-C5: 1.529
C5-O6: 1.398
C5-O7: 1.414
C5-C8: 1.530
C8-C9: 1.503
C9:C10: 1.394
C10:C11: 1.390
C11:C12: 1.394
C12-N13: 1.397
C12:C14: 1.397
C14:C15: 1.386
C15:C9: 1.396
C1-H16: 1.091
C1-H17: 1.090
C1-H18: 1.085
C4-H19: 1.090
C4-H20: 1.088
O6-H21: 0.968
O7-H22: 0.963
C8-H23: 1.090
C8-H24: 1.090
C10-H25: 1.083
C11-H26: 1.083
N13-H27: 1.006
N13-H28: 1.006
C14-H29: 1.083
C15-H30: 1.081

angle: value (degrees)
C1-C2-O3: 122.1
C1-C2-C4: 117.5
O3-C2-C4: 120.4
C2-C4-C5: 109.9
C4-C5-O6: 111.4
C4-C5-O7: 104.6
C4-C5-C8: 111.5
O6-C5-O7: 111.2
O6-C5-C8: 107.1
O7-C5-C8: 111.0
C5-C8-C9: 112.5
C8-C9-C10: 120.9
C8-C9-C15: 121.3
C10-C9-C15: 117.8

CC(=O)CC(O)(O)c1ccco1:

bond: length (Å)
C1-C2: 1.497
C2=O3: 1.217
C2-C4: 1.516
C4-C5: 1.530
C5-O6: 1.417
C5-O7: 1.392
C5-C8: 1.496
C8:C9: 1.355
C9:C10: 1.433
C10:C11: 1.354
C11:O12: 1.360
O12:C8: 1.361
C1-H13: 1.091
C1-H14: 1.085
C1-H15: 1.090
C4-H16: 1.087
C4-H17: 1.089
O6-H18: 0.962
O7-H19: 0.970
C9-H20: 1.074
C10-H21: 1.075
C11-H22: 1.074

angle: value (degrees)
C1-C2-O3: 122.3
C1-C2-C4: 117.6
O3-C2-C4: 120.0
C2-C4-C5: 109.5
C4-C5-O6: 104.4
C4-C5-O7: 112.3
C4-C5-C8: 111.8
O6-C5-O7: 111.5
O6-C5-C8: 111.0
O7-C5-C8: 106.0
C5-C8-C9: 132.7
C5-C8-O12: 116.6
C9-C8-O12: 110.7
C8-C9-C10: 106.0

CC(=O)CCC(C)(O)O:

bond: length (Å)
C1-C2: 1.505
C2=O3: 1.216
C2-C4: 1.506
C4-C5: 1.524
C5-C6: 1.533
C6-C7: 1.516
C6-O8: 1.422
C6-O9: 1.397
C1-H10: 1.085
C1-H11: 1.091
C1-H12: 1.089
C4-H13: 1.093
C4-H14: 1.092
C5-H15: 1.091
C5-H16: 1.090
C7-H17: 1.088
C7-H18: 1.089
C7-H19: 1.089
O8-H20: 0.961
O9-H21: 0.970

angle: value (degrees)
C1-C2-O3: 120.8
C1-C2-C4: 116.0
O3-C2-C4: 123.2
C2-C4-C5: 117.2
C4-C5-C6: 116.2
C5-C6-C7: 111.1
C5-C6-O8: 106.0
C5-C6-O9: 113.0
C7-C6-O8: 110.3
C7-C6-O9: 106.2
O8-C6-O9: 110.3